Computed bond lengths and angles of C=CCC[C@@H](O)Br (isolated molecules, atoms numbered as in the SMILES, hydrogens last)

bond,length (Å)
C1=C2,1.332
C2-C3,1.498
C3-C4,1.527
C4-C5,1.507
C5-O6,1.381
C5-Br7,1.991

angle,value (degrees)
C1-C2-C3,124.4
C2-C3-C4,112.4
C3-C4-C5,114.0
C4-C5-O6,108.8
C4-C5-Br7,110.1
O6-C5-Br7,110.1